Computed enthalpies of homolysis of CNc1ccc(NN)cn1 (isolated molecules, 298.15 K, ±0.02 eV)

bond: radicals formed | enthalpy of homolysis (eV)
C-N: [CH3] + [NH]c1ccc(NN)cn1 | 3.067
C-N: C[NH] + NNc1cc[c]nc1 | 4.346
C-N: CNc1cc[c]cn1 + [NH]N | 3.593
N-N: CNc1ccc([NH])cn1 + [NH2] | 2.109
C-H: [CH2]Nc1ccc(NN)cn1 + [H] | 3.970
N-H: C[N]c1ccc(NN)cn1 + [H] | 3.800
C-H: CNc1[c]cc(NN)cn1 + [H] | 4.875
C-H: CNc1c[c]c(NN)cn1 + [H] | 4.870
N-H: CNc1ccc([N]N)cn1 + [H] | 3.174
N-H: CNc1ccc(N[NH])cn1 + [H] | 3.426
C-H: CNc1ccc(NN)[c]n1 + [H] | 4.610